Computed bonds broken and formed (gas phase, 298.15 K, bond dissociation enthalpies in kcal/mol, from a machine-learned potential, ±0.7 kcal/mol)

CC(C)C(C#N)OC(=O)c1nnn(C(=O)O)c1Cl + CCl → C + CC(CCl)C(C#N)OC(=O)c1nnn(C(=O)O)c1Cl: ΔH -2.2 kcal/mol
  broken: H-C in CC(C)C(C#N)OC(=O)c1nnn(C(=O)O)c1Cl 102.7, C-Cl in CCl 83.6
  formed: H-C in C 104.7, C-Cl in CC(CCl)C(C#N)OC(=O)c1nnn(C(=O)O)c1Cl 83.8